Distorted molecules, calculated forces (kcal/mol/Å, ±0.2) and positions (Å). Atoms in the order of the SMILES, hydrogens last

C=C[C@H](OC(=O)CS)c1ccc(C(F)(F)F)cc1:

Energy above the relaxed shape: 12.7 kcal/mol

{"atoms": ["C", "C", "C", "O", "C", "O", "C", "S", "C", "C", "C", "C", "C", "F", "F", "F", "C", "C", "H", "H", "H", "H", "H", "H", "H", "H", "H", "H", "H"],
 "forces": [[7.0, -0.1, -2.7], [80.5, 13.8, -21.1], [4.7, 3.1, -0.3], [0.2, -1.1, -0.9], [0.0, 0.2, 0.6], [0.1, -0.2, -0.3], [0.2, 0.1, -0.5], [0.0, -0.6, 0.1], [0.3, 0.1, 0.5], [-0.3, -0.2, -0.1], [0.3, -0.1, 0.3], [-0.2, 0.4, -0.6], [0.7, -0.1, 0.4], [-0.4, -0.2, -0.1], [0.1, -0.1, -0.3], [-0.3, 0.3, 0.1], [-0.1, -0.2, -0.2], [-0.3, 0.3, -0.3], [-0.8, 0.9, 0.8], [-0.7, 0.0, 0.3], [-90.8, -16.3, 23.9], [-0.2, -0.3, -0.2], [-0.1, 0.0, 0.1], [0.0, 0.2, 0.1], [0.1, 0.4, 0.1], [0.1, -0.1, 0.0], [-0.2, -0.2, -0.1], [0.2, 0.0, 0.4], [0.0, 0.0, 0.0]],
 "positions": [[0.774, -3.609, -0.597], [1.383, -2.505, -0.177], [0.763, -1.434, 0.664], [-0.595, -1.821, 0.954], [-1.158, -1.198, 2.002], [-0.572, -0.462, 2.753], [-2.627, -1.5, 2.092], [-3.552, -0.281, 1.114], [0.76, -0.09, -0.029], [1.302, 1.028, 0.598], [1.282, 2.265, -0.035], [0.707, 2.381, -1.295], [0.641, 3.73, -1.946], [1.746, 4.449, -1.715], [0.49, 3.644, -3.271], [-0.391, 4.451, -1.483], [0.154, 1.271, -1.926], [0.189, 0.037, -1.293], [-0.254, -3.817, -0.344], [1.304, -4.328, -1.204], [2.622, -2.273, -0.499], [1.301, -1.34, 1.608], [-2.941, -1.472, 3.13], [-2.853, -2.469, 1.654], [-3.173, 0.778, 1.837], [1.722, 0.934, 1.589], [1.708, 3.133, 0.447], [-0.29, 1.372, -2.905], [-0.231, -0.833, -1.779]]}

C=C[C@H](OC(=O)CC(=O)O)N(C)C:

Energy above the relaxed shape: 135.6 kcal/mol

{"atoms": ["C", "C", "C", "O", "C", "O", "C", "C", "O", "O", "N", "C", "C", "H", "H", "H", "H", "H", "H", "H", "H", "H", "H", "H", "H", "H"],
 "forces": [[43.8, 19.0, -86.6], [12.2, -124.5, 97.1], [113.5, 124.7, -52.0], [31.5, -32.5, -40.0], [35.5, -19.3, 60.2], [-52.8, 7.1, -77.4], [106.0, 189.9, 6.0], [-52.6, -36.1, -101.4], [-18.5, -22.7, 23.7], [-80.7, -110.5, 10.3], [-26.6, -117.7, 111.0], [-182.0, 90.6, 41.3], [-102.2, 272.8, 196.3], [-8.2, 33.4, -16.7], [-26.3, 8.5, 24.1], [-10.6, 21.0, -2.5], [-48.7, 3.8, 3.6], [2.9, -11.3, 3.9], [-18.4, -65.8, 69.7], [57.5, 78.6, 8.1], [24.5, -91.3, -88.9], [71.5, 14.8, 57.9], [69.4, 25.8, -35.1], [11.2, -183.7, -204.9], [22.5, -14.3, -13.5], [25.6, -60.2, 5.9]],
 "positions": [[-0.085, 2.958, -0.673], [-0.258, 2.568, 0.519], [0.045, 0.999, 0.956], [0.481, 0.371, -0.266], [1.608, -0.356, -0.234], [2.392, -0.425, 0.762], [1.775, -1.243, -1.506], [0.786, -2.169, -1.648], [-0.086, -2.506, -0.932], [0.904, -2.48, -3.015], [-1.029, 0.448, 1.428], [-0.606, -0.92, 2.177], [-2.12, 0.207, 0.592], [-0.224, 3.98, -0.843], [0.469, 2.392, -1.473], [-0.575, 3.044, 1.421], [1.04, 0.967, 1.534], [2.789, -1.611, -1.516], [1.879, -0.358, -2.534], [0.235, -3.35, -3.151], [-0.461, -1.559, 1.462], [0.201, -0.684, 2.705], [-1.615, -1.288, 2.822], [-2.155, -0.375, -0.083], [-3.03, 0.093, 1.259], [-2.478, 1.316, 0.199]]}